## Computed tautomeric equilibria (gas phase, 298.15 K, machine-learned potential, ±0.02 eV)

{"tautomer_a": "C#CC(O)CC(=C)O", "tautomer_b": "C#CC(O)CC(C)=O", "delta_h_a_to_b_ev": -0.514, "delta_g_a_to_b_ev": -0.525, "b_at_equilibrium": ">99"}
{"tautomer_a": "C#CC(O)C=C(C)O", "tautomer_b": "C#CC(O)CC(C)=O", "delta_h_a_to_b_ev": -0.429, "delta_g_a_to_b_ev": -0.438, "b_at_equilibrium": ">99"}
{"tautomer_a": "C#CCC(C=C)OC(O)=COC(F)(F)F", "tautomer_b": "C#CCC(C=C)OC(=O)COC(F)(F)F", "delta_h_a_to_b_ev": -1.074, "delta_g_a_to_b_ev": -1.076, "b_at_equilibrium": ">99"}
{"tautomer_a": "C=C(O)NCC(O)=NCC(C)C", "tautomer_b": "CC(=O)NCC(=O)NCC(C)C", "delta_h_a_to_b_ev": -1.716, "delta_g_a_to_b_ev": -1.749, "b_at_equilibrium": ">99"}
{"tautomer_a": "C=C(O)NCC(=O)NCC(C)C", "tautomer_b": "CC(=O)NCC(=O)NCC(C)C", "delta_h_a_to_b_ev": -1.170, "delta_g_a_to_b_ev": -1.204, "b_at_equilibrium": ">99"}
{"tautomer_a": "CC(O)=NCC(=O)NCC(C)C", "tautomer_b": "CC(=O)NCC(=O)NCC(C)C", "delta_h_a_to_b_ev": -0.530, "delta_g_a_to_b_ev": -0.588, "b_at_equilibrium": ">99"}
{"tautomer_a": "CC(=O)NCC(O)=NCC(C)C", "tautomer_b": "CC(=O)NCC(=O)NCC(C)C", "delta_h_a_to_b_ev": -0.555, "delta_g_a_to_b_ev": -0.571, "b_at_equilibrium": ">99"}
{"tautomer_a": "CC(C)(C)COC(O)=NCC#N", "tautomer_b": "CC(C)(C)COC(=O)NCC#N", "delta_h_a_to_b_ev": -0.748, "delta_g_a_to_b_ev": -0.747, "b_at_equilibrium": ">99"}
{"tautomer_a": "O=c1cc(O)n(Cl)c(=O)[nH]1", "tautomer_b": "O=C1CC(=O)N(Cl)C(=O)N1", "delta_h_a_to_b_ev": -0.456, "delta_g_a_to_b_ev": -0.473, "b_at_equilibrium": ">99"}
{"tautomer_a": "O=c1cc(O)n(Cl)c(O)n1", "tautomer_b": "O=C1CC(=O)N(Cl)C(=O)N1", "delta_h_a_to_b_ev": -1.286, "delta_g_a_to_b_ev": -1.308, "b_at_equilibrium": ">99"}
{"tautomer_a": "O=C1CC(O)=NC(=O)N1Cl", "tautomer_b": "O=C1CC(=O)N(Cl)C(=O)N1", "delta_h_a_to_b_ev": -0.539, "delta_g_a_to_b_ev": -0.549, "b_at_equilibrium": ">99"}
{"tautomer_a": "O=C1CC(=O)N(Cl)C(O)=N1", "tautomer_b": "O=C1CC(=O)N(Cl)C(=O)N1", "delta_h_a_to_b_ev": -0.799, "delta_g_a_to_b_ev": -0.813, "b_at_equilibrium": ">99"}
{"tautomer_a": "C=C(O)NCNc1cccc(SC)c1", "tautomer_b": "CSc1cccc(NCNC(C)=O)c1", "delta_h_a_to_b_ev": -1.206, "delta_g_a_to_b_ev": -1.243, "b_at_equilibrium": ">99"}
{"tautomer_a": "CSc1cccc(NCN=C(C)O)c1", "tautomer_b": "CSc1cccc(NCNC(C)=O)c1", "delta_h_a_to_b_ev": -0.622, "delta_g_a_to_b_ev": -0.651, "b_at_equilibrium": ">99"}
{"tautomer_a": "O=CCNS(=O)(=O)C=C(O)O", "tautomer_b": "O=CCNS(=O)(=O)CC(=O)O", "delta_h_a_to_b_ev": -0.673, "delta_g_a_to_b_ev": -0.671, "b_at_equilibrium": ">99"}
{"tautomer_a": "O=C(O)CS(=O)(=O)NC=CO", "tautomer_b": "O=CCNS(=O)(=O)CC(=O)O", "delta_h_a_to_b_ev": -0.190, "delta_g_a_to_b_ev": -0.193, "b_at_equilibrium": ">99"}
{"tautomer_a": "O=S(=O)(C=C(O)O)NC=CO", "tautomer_b": "O=CCNS(=O)(=O)CC(=O)O", "delta_h_a_to_b_ev": -0.984, "delta_g_a_to_b_ev": -0.962, "b_at_equilibrium": ">99"}
{"tautomer_a": "C[Si](C)(C)C=CC#CO", "tautomer_b": "C[Si](C)(C)C=CC=C=O", "delta_h_a_to_b_ev": -1.403, "delta_g_a_to_b_ev": -1.369, "b_at_equilibrium": ">99"}
{"tautomer_a": "N=C1C=CC(c2ccno2)=CC1", "tautomer_b": "Nc1ccc(-c2ccno2)cc1", "delta_h_a_to_b_ev": -1.200, "delta_g_a_to_b_ev": -1.180, "b_at_equilibrium": ">99"}
{"tautomer_a": "N=C1C=CC(=C2C=CNO2)C=C1", "tautomer_b": "Nc1ccc(-c2ccno2)cc1", "delta_h_a_to_b_ev": -1.829, "delta_g_a_to_b_ev": -1.833, "b_at_equilibrium": ">99"}
{"tautomer_a": "OC(=CC=CC1CC1)CBr", "tautomer_b": "O=C(C=CCC1CC1)CBr", "delta_h_a_to_b_ev": -0.230, "delta_g_a_to_b_ev": -0.256, "b_at_equilibrium": ">99"}
{"tautomer_a": "OC(C=CCC1CC1)=CBr", "tautomer_b": "O=C(C=CCC1CC1)CBr", "delta_h_a_to_b_ev": -0.264, "delta_g_a_to_b_ev": -0.278, "b_at_equilibrium": ">99"}
{"tautomer_a": "OC(=CBr)CC=CC1CC1", "tautomer_b": "O=C(C=CCC1CC1)CBr", "delta_h_a_to_b_ev": -0.384, "delta_g_a_to_b_ev": -0.394, "b_at_equilibrium": ">99"}
{"tautomer_a": "O=C(CBr)CC=CC1CC1", "tautomer_b": "O=C(C=CCC1CC1)CBr", "delta_h_a_to_b_ev": -0.087, "delta_g_a_to_b_ev": -0.080, "b_at_equilibrium": 96}
{"tautomer_a": "O=NC1=CC=CNN1", "tautomer_b": "ONc1cccnn1", "delta_h_a_to_b_ev": -1.499, "delta_g_a_to_b_ev": -1.499, "b_at_equilibrium": ">99"}
{"tautomer_a": "ON=c1cccn[nH]1", "tautomer_b": "ONc1cccnn1", "delta_h_a_to_b_ev": 0.138, "delta_g_a_to_b_ev": 0.137, "b_at_equilibrium": "<1"}